Calculated positions (pm) and forces (nN, ±0.014), one bond to hydrogen stretched or pressed. Atoms in the order of the SMILES, hydrogens last

| molecule | bond | relaxed length (pm) | length (pm) | force on H, away from its neighbour (nN) | energy above the relaxed shape (zJ) |
| --- | --- | --- | --- | --- | --- |
| CC(C)(C)NC(=O)NC(F)F | C1–H12 | 109.0 | 130.7 | -6.318 | 84 |
| CS/C=C/C=C/C=C\NC(C)=O | C1–H14 | 108.7 | 100.0 | 6.030 | 24 |
| CN(/C=C\C1CC1)CCN | C1–H13 | 108.7 | 95.6 | 10.359 | 60 |
| C#C[C@@H](Cl)CCP(C)C | C9–H19 | 109.1 | 96.0 | 10.140 | 58 |

CC(C)(C)NC(=O)NC(F)F

23
positions, forces
C 47.7 172.9 113.7 -1.928 -1.577 4.710
C -42.7 120.2 2.8 -0.220 -0.192 0.387
C -185.1 169.7 24.6 -0.019 -0.005 -0.019
C 7.6 165.1 -134.2 0.135 0.102 0.061
N -50.0 -26.6 10.3 -0.029 -0.024 -0.081
C 56.7 -108.7 -8.6 -0.005 0.014 0.036
O 171.4 -71.5 -23.2 0.020 0.016 -0.006
N 22.2 -244.1 -10.9 0.009 0.051 -0.026
C 124.2 -340.3 -7.4 -0.006 -0.034 -0.003
F 143.9 -387.2 119.0 0.015 -0.001 0.011
F 87.2 -448.4 -80.2 0.012 0.012 -0.005
H 2.6 135.3 230.5 2.206 1.842 -5.627
H 149.0 135.6 101.5 -0.041 -0.135 0.293
H 49.6 281.8 110.6 -0.125 -0.038 0.271
H -187.2 278.5 22.6 0.004 -0.006 -0.011
H -251.5 133.3 -54.0 0.005 0.012 -0.003
H -223.1 136.5 121.2 0.019 0.000 -0.007
H 7.9 274.0 -139.5 0.005 -0.021 -0.004
H -57.6 127.1 -212.8 -0.024 -0.016 0.010
H 108.6 128.7 -151.5 -0.014 0.005 -0.014
H -141.2 -67.1 -2.3 0.011 0.019 0.008
H -64.5 -272.2 32.0 -0.020 -0.015 0.012
H 216.9 -298.7 -44.9 -0.012 -0.009 0.005

CS/C=C/C=C/C=C\NC(C)=O

25
positions, forces
C -156.4 563.7 182.3 -0.654 -5.605 0.925
S -91.9 480.4 36.1 -0.006 -0.100 0.017
C -133.6 315.8 75.3 0.024 -0.042 -0.056
C -64.6 209.5 29.9 -0.039 0.033 0.025
C -106.3 73.3 52.7 0.041 -0.001 -0.028
C -38.9 -34.5 7.2 -0.018 0.022 0.016
C -81.1 -170.5 30.2 -0.079 0.034 0.037
C -17.8 -281.3 -12.1 0.041 -0.054 -0.022
N 100.5 -282.3 -85.0 0.005 -0.022 -0.015
C 159.4 -399.0 -127.7 0.021 0.015 0.021
C 288.8 -381.6 -203.1 -0.037 -0.042 -0.071
O 111.3 -508.0 -105.0 -0.006 -0.009 -0.003
H -101.1 534.5 271.2 -0.041 -0.109 0.006
H -145.1 661.9 166.9 0.685 5.916 -0.944
H -262.2 541.9 194.8 0.010 -0.108 0.029
H -224.1 301.8 133.5 0.009 0.009 0.004
H 26.2 225.6 -27.2 0.006 -0.004 0.000
H -197.2 58.0 109.9 -0.022 -0.002 0.016
H 51.5 -16.4 -50.2 0.017 0.006 -0.009
H -172.4 -185.0 86.4 0.032 0.004 -0.010
H -55.5 -380.4 8.1 -0.012 -0.006 0.002
H 145.5 -195.6 -107.4 0.008 0.021 -0.009
H 312.8 -277.7 -224.2 0.002 0.020 0.000
H 281.9 -436.8 -296.6 -0.002 0.030 0.053
H 369.1 -425.6 -144.4 0.018 -0.007 0.020

CN(/C=C\C1CC1)CCN

26
positions, forces
C 267.9 -58.6 -61.6 -5.264 -7.635 -3.139
N 127.5 -35.2 -32.8 -0.172 -0.212 -0.011
C 47.9 -148.7 -59.4 -0.026 0.097 0.021
C -80.4 -164.1 -24.0 -0.010 -0.024 -0.022
C -161.3 -68.5 53.4 -0.030 0.033 0.012
C -285.3 -118.3 123.0 0.019 0.031 -0.010
C -298.7 -30.0 2.7 0.020 0.023 0.034
C 79.3 89.8 -91.7 0.042 0.006 0.012
C 123.0 210.7 -10.9 0.007 -0.049 -0.019
N 71.6 199.1 125.1 -0.002 0.010 0.042
H 286.4 -72.2 -169.1 -0.087 -0.150 -0.046
H 301.8 -147.5 -8.8 -0.100 -0.099 -0.083
H 320.4 15.4 -31.4 5.632 8.053 3.279
H 97.8 -229.5 -111.9 0.017 -0.013 -0.005
H -129.0 -255.8 -55.1 -0.008 -0.009 0.005
H -106.7 10.3 103.4 -0.011 -0.013 -0.002
H -309.4 -222.9 111.5 -0.004 -0.020 0.001
H -308.7 -76.4 219.7 -0.002 -0.003 -0.003
H -331.3 -75.4 -89.7 -0.009 -0.006 -0.008
H -330.4 72.1 17.7 0.002 -0.026 -0.009
H -29.2 86.7 -94.2 -0.031 -0.005 -0.001
H 115.3 99.6 -195.1 -0.004 0.007 -0.026
H 232.0 221.3 -15.7 0.029 -0.011 -0.002
H 80.4 299.7 -57.3 0.008 0.011 0.001
H 105.1 275.2 182.6 -0.003 -0.008 -0.004
H 106.6 113.0 165.4 -0.013 0.014 -0.017

C#C[C@@H](Cl)CCP(C)C

21
positions, forces
C -303.8 -234.0 -77.8 -0.013 -0.033 -0.006
C -280.1 -117.7 -57.6 0.014 0.036 0.007
C -248.4 22.9 -37.1 0.017 -0.007 0.008
Cl -280.8 68.1 134.5 0.002 -0.006 -0.004
C -104.6 57.6 -74.8 -0.020 -0.024 -0.017
C 0.5 -23.3 -0.3 0.010 -0.009 0.006
P 171.7 19.6 -53.7 -0.127 0.014 0.044
C 263.9 -89.1 62.0 0.006 0.010 -0.004
C 192.1 179.2 35.3 -9.259 -2.719 0.567
H -325.9 -336.4 -95.0 0.000 0.002 0.003
H -317.2 84.2 -94.9 -0.010 0.012 -0.008
H -94.8 40.7 -182.3 0.000 -0.003 -0.007
H -91.1 164.4 -57.2 0.008 0.011 0.017
H -14.1 -129.6 -20.8 -0.020 -0.017 -0.009
H -9.6 -8.8 107.6 0.013 -0.001 -0.021
H 229.7 -76.8 164.9 0.002 -0.003 0.003
H 370.1 -65.7 57.0 -0.006 -0.011 0.004
H 251.0 -193.1 32.4 0.006 0.003 0.004
H 283.9 206.8 29.9 9.706 2.875 -0.596
H 131.7 256.7 -11.8 -0.157 -0.083 0.025
H 163.8 170.9 140.3 -0.174 -0.051 -0.019